Distorted molecules: computed positions (Å), relaxed positions (Å), forces (eV/Å, ±0.009) and work on the way back, half of force times distance (eV); atoms in the order of the SMILES, hydrogens last

C#CC[C@H](CC=O)C(F)(F)F

C1: at (0.619, 0.548, -2.801); relaxed (0.590, 0.541, -2.802); force (-0.351, 0.010, 0.293); work (0.005)
C2: at (-0.153, 0.577, -1.874); relaxed (-0.147, 0.556, -1.849); force (0.108, -0.170, 0.887); work (0.013)
C3: at (-0.997, 0.574, -0.634); relaxed (-1.023, 0.586, -0.678); force (-0.711, 0.186, -3.098); work (0.079)
C4: at (-0.507, -0.261, 0.474); relaxed (-0.524, -0.262, 0.502); force (-0.050, -1.012, 1.798); work (0.026)
C5: at (0.904, 0.073, 0.899); relaxed (0.908, 0.062, 0.898); force (0.975, -0.408, 0.557); work (0.004)
C6: at (1.078, 1.435, 1.541); relaxed (1.047, 1.414, 1.540); force (-1.611, -0.990, -0.525); work (0.036)
O7: at (0.136, 2.144, 1.794); relaxed (0.119, 2.139, 1.806); force (0.008, 0.412, 0.173); work (0.000)
C8: at (-0.663, -1.770, 0.238); relaxed (-0.670, -1.744, 0.242); force (0.278, 1.055, 0.439); work (0.014)
F9: at (0.167, -2.213, -0.677); relaxed (0.176, -2.194, -0.689); force (0.805, -0.406, -0.793); work (0.005)
F10: at (-1.880, -2.080, -0.154); relaxed (-1.907, -2.056, -0.160); force (-0.986, -0.097, -0.241); work (0.013)
F11: at (-0.426, -2.464, 1.353); relaxed (-0.433, -2.449, 1.359); force (0.117, -0.048, 0.407); work (0.000)
H12: at (1.263, 0.503, -3.635); relaxed (1.227, 0.519, -3.651); force (0.165, 0.026, -0.265); work (-0.001)
H13: at (-1.994, 0.247, -0.998); relaxed (-2.022, 0.259, -0.961); force (0.392, 0.211, 0.594); work (0.007)
H14: at (-1.078, 1.593, -0.317); relaxed (-1.109, 1.613, -0.325); force (-0.163, 0.528, 0.330); work (0.006)
H15: at (-1.153, -0.060, 1.341); relaxed (-1.180, -0.052, 1.348); force (0.026, -0.038, -0.206); work (-0.001)
H16: at (1.285, -0.670, 1.644); relaxed (1.296, -0.669, 1.612); force (-0.232, 0.471, -0.539); work (0.008)
H17: at (1.580, 0.026, 0.046); relaxed (1.571, 0.024, 0.031); force (0.124, -0.091, -0.064); work (0.000)
H18: at (2.079, 1.717, 1.778); relaxed (2.081, 1.716, 1.779); force (1.108, 0.363, 0.254); work (0.001)

Sum of the work: 0.214 eV. Energy above the relaxed shape: 0.210 eV

CP(C)CCc1ccc([N+](=O)[O-])cc1

C1: at (-1.107, -1.601, -0.517); relaxed (-1.080, -1.608, -0.576); force (-3.299, -0.425, -2.207); work (0.022)
P2: at (-0.268, -1.121, -2.093); relaxed (-0.265, -1.017, -2.115); force (-1.004, 2.551, -0.706); work (0.139)
C3: at (-1.684, -1.316, -3.315); relaxed (-1.633, -1.375, -3.288); force (1.232, -4.259, 4.880); work (0.223)
C4: at (-0.612, 0.821, -2.041); relaxed (-0.522, 0.811, -1.984); force (3.066, -3.757, 6.216); work (0.334)
C5: at (0.632, 1.471, -1.316); relaxed (0.608, 1.559, -1.264); force (-5.890, 4.181, 1.528); work (0.294)
C6: at (0.771, 1.054, 0.075); relaxed (0.781, 1.107, 0.159); force (2.268, -1.457, 3.852); work (0.135)
C7: at (-0.025, 1.459, 1.192); relaxed (-0.150, 1.475, 1.133); force (-3.124, 0.956, -3.247); work (0.299)
C8: at (-0.027, 0.971, 2.483); relaxed (-0.046, 1.011, 2.435); force (3.714, -1.923, -2.158); work (-0.022)
C9: at (1.044, 0.057, 2.799); relaxed (1.011, 0.172, 2.754); force (-2.138, 3.611, -5.054); work (0.357)
N10: at (1.131, -0.275, 4.098); relaxed (1.132, -0.323, 4.129); force (0.941, -2.072, 6.517); work (0.151)
O11: at (2.155, -0.856, 4.448); relaxed (2.085, -1.043, 4.392); force (1.008, -0.454, -0.625); work (0.025)
O12: at (0.288, -0.052, 5.035); relaxed (0.273, 0.015, 4.931); force (0.058, 0.577, -3.016); work (0.176)
C13: at (2.022, -0.195, 1.762); relaxed (1.960, -0.207, 1.818); force (2.281, -2.547, 3.851); work (0.052)
C14: at (1.934, 0.231, 0.454); relaxed (1.835, 0.267, 0.520); force (-3.187, 1.341, 0.770); work (0.207)
H15: at (-0.459, -1.468, 0.302); relaxed (-0.446, -1.425, 0.290); force (0.449, 0.393, 1.100); work (0.005)
H16: at (-1.286, -2.713, -0.661); relaxed (-1.237, -2.683, -0.660); force (-0.058, 1.185, 0.462); work (0.017)
H17: at (-2.180, -1.024, -0.468); relaxed (-2.046, -1.123, -0.420); force (2.663, -1.477, 0.333); work (0.260)
H18: at (-1.501, -1.031, -4.231); relaxed (-1.378, -1.006, -4.280); force (1.195, 1.823, -4.567); work (0.208)
H19: at (-1.733, -2.436, -3.332); relaxed (-1.775, -2.453, -3.356); force (-0.755, 0.797, -0.175); work (0.011)
H20: at (-2.523, -0.876, -2.883); relaxed (-2.570, -0.917, -2.966); force (-1.625, 0.527, 0.490); work (0.007)
H21: at (-1.611, 1.049, -1.714); relaxed (-1.484, 1.015, -1.503); force (-0.202, -0.006, 1.435); work (0.139)
H22: at (-0.676, 1.141, -2.926); relaxed (-0.590, 1.185, -3.009); force (0.296, 2.204, -7.328); work (0.365)
H23: at (1.556, 1.403, -1.684); relaxed (1.540, 1.405, -1.807); force (3.113, -0.762, -2.579); work (0.133)
H24: at (0.399, 2.664, -1.297); relaxed (0.393, 2.629, -1.281); force (0.595, -2.466, -0.002); work (0.041)
H25: at (-0.959, 2.066, 0.813); relaxed (-0.970, 2.130, 0.866); force (1.859, -0.792, 1.195); work (-0.004)
H26: at (-0.671, 1.290, 3.203); relaxed (-0.759, 1.286, 3.197); force (-1.755, 0.699, 1.779); work (0.070)
H27: at (2.973, -0.853, 2.245); relaxed (2.771, -0.855, 2.113); force (-2.641, 1.824, -1.882); work (0.389)
H28: at (2.627, -0.092, -0.261); relaxed (2.559, -0.028, -0.228); force (0.942, -0.272, -0.862); work (-0.055)

Sum of the work: 3.978 eV. Energy above the relaxed shape: 4.005 eV

CP(C)/C=C\C=C/C(F)(F)F

C1: at (-0.780, -2.804, 1.107); relaxed (-0.784, -2.814, 1.121); force (0.271, 1.376, 0.891); work (-0.001)
P2: at (0.052, -1.830, -0.235); relaxed (0.048, -1.864, -0.214); force (-0.485, -0.200, 0.387); work (0.008)
C3: at (-0.942, -2.449, -1.652); relaxed (-0.931, -2.477, -1.644); force (-0.003, -1.297, 0.347); work (0.020)
C4: at (-0.841, -0.266, 0.036); relaxed (-0.814, -0.278, 0.026); force (1.718, 1.520, -0.170); work (0.015)
C5: at (-0.208, 0.965, 0.111); relaxed (-0.223, 0.926, 0.129); force (0.221, -4.230, -0.059); work (0.080)
C6: at (1.225, 1.116, 0.079); relaxed (1.215, 1.134, 0.065); force (0.432, 0.317, -0.491); work (0.004)
C7: at (1.844, 2.303, 0.142); relaxed (1.838, 2.315, 0.164); force (-0.488, 0.582, 0.668); work (0.012)
C8: at (1.125, 3.629, 0.384); relaxed (1.133, 3.621, 0.352); force (0.935, -0.899, -2.121); work (0.041)
F9: at (2.009, 4.621, 0.399); relaxed (2.012, 4.624, 0.420); force (0.375, 0.334, 0.575); work (0.007)
F10: at (0.316, 3.921, -0.657); relaxed (0.290, 3.902, -0.654); force (-0.409, -0.132, 0.054); work (0.007)
F11: at (0.400, 3.664, 1.466); relaxed (0.404, 3.658, 1.478); force (-0.511, 0.116, 1.036); work (0.005)
H12: at (-1.863, -2.731, 1.090); relaxed (-1.868, -2.695, 1.090); force (-0.184, 0.254, -0.034); work (0.005)
H13: at (-0.544, -3.821, 1.027); relaxed (-0.541, -3.871, 1.008); force (0.476, -1.565, -0.360); work (0.043)
H14: at (-0.403, -2.504, 2.112); relaxed (-0.416, -2.483, 2.090); force (-0.321, 0.051, -0.763); work (0.011)
H15: at (-2.019, -2.384, -1.472); relaxed (-2.005, -2.395, -1.467); force (0.115, 0.129, -0.026); work (0.000)
H16: at (-0.675, -1.914, -2.544); relaxed (-0.672, -1.908, -2.535); force (0.056, 0.212, -0.427); work (-0.001)
H17: at (-0.702, -3.536, -1.799); relaxed (-0.680, -3.522, -1.823); force (-0.114, 0.928, 0.052); work (0.005)
H18: at (-1.908, -0.291, 0.100); relaxed (-1.899, -0.314, 0.090); force (-0.590, 0.002, 0.038); work (-0.003)
H19: at (-0.813, 1.770, 0.268); relaxed (-0.847, 1.800, 0.270); force (-1.342, 2.299, 0.314); work (0.058)
H20: at (1.864, 0.247, -0.091); relaxed (1.826, 0.251, -0.072); force (-0.424, 0.132, 0.122); work (0.009)
H21: at (2.912, 2.378, 0.086); relaxed (2.913, 2.388, 0.108); force (0.271, 0.072, -0.037); work (0.000)

Sum of the work: 0.325 eV. Energy above the relaxed shape: 0.320 eV

COO/C=C\c1ccccc1

C1: at (3.476, 1.247, -0.176); relaxed (3.476, 1.247, -0.176); force (-2.272, 2.217, -0.777); work (0.000)
O2: at (3.177, 0.827, 1.144); relaxed (3.177, 0.827, 1.144); force (-0.044, 0.183, -0.343); work (0.000)
O3: at (1.878, 0.184, 1.065); relaxed (1.878, 0.184, 1.065); force (-0.003, -0.077, 0.026); work (0.000)
C4: at (0.942, 1.108, 1.438); relaxed (0.942, 1.108, 1.438); force (0.012, 0.034, -0.012); work (0.000)
C5: at (-0.354, 0.998, 1.121); relaxed (-0.354, 0.998, 1.121); force (0.011, -0.023, -0.012); work (0.000)
C6: at (-1.022, -0.019, 0.309); relaxed (-1.022, -0.019, 0.309); force (-0.015, 0.030, 0.009); work (0.000)
C7: at (-2.335, 0.231, -0.109); relaxed (-2.335, 0.231, -0.109); force (0.005, 0.002, 0.001); work (0.000)
C8: at (-3.024, -0.682, -0.894); relaxed (-3.024, -0.682, -0.894); force (-0.009, -0.007, -0.009); work (0.000)
C9: at (-2.414, -1.873, -1.276); relaxed (-2.414, -1.873, -1.276); force (-0.025, 0.010, 0.001); work (0.000)
C10: at (-1.115, -2.139, -0.857); relaxed (-1.115, -2.139, -0.857); force (0.006, -0.029, -0.014); work (0.000)
C11: at (-0.423, -1.227, -0.071); relaxed (-0.423, -1.227, -0.071); force (0.024, 0.009, 0.015); work (0.000)
H12: at (3.510, 0.396, -0.854); relaxed (3.510, 0.396, -0.854); force (-0.188, 0.109, -0.067); work (0.000)
H13: at (2.604, 2.128, -0.595); relaxed (2.750, 1.981, -0.526); force (2.600, -2.611, 1.202); work (0.423)
H14: at (4.460, 1.704, -0.099); relaxed (4.460, 1.704, -0.099); force (-0.116, 0.144, -0.031); work (0.000)
H15: at (1.333, 1.911, 2.045); relaxed (1.333, 1.911, 2.045); force (0.004, 0.011, 0.007); work (0.000)
H16: at (-0.983, 1.779, 1.527); relaxed (-0.983, 1.779, 1.527); force (-0.005, -0.001, 0.002); work (0.000)
H17: at (-2.815, 1.155, 0.185); relaxed (-2.815, 1.155, 0.185); force (0.008, -0.010, 0.002); work (0.000)
H18: at (-4.036, -0.467, -1.207); relaxed (-4.036, -0.467, -1.207); force (0.006, 0.001, 0.001); work (0.000)
H19: at (-2.948, -2.588, -1.886); relaxed (-2.948, -2.588, -1.886); force (0.005, 0.004, 0.005); work (0.000)
H20: at (-0.638, -3.068, -1.138); relaxed (-0.638, -3.068, -1.138); force (0.002, 0.004, 0.000); work (0.000)
H21: at (0.579, -1.456, 0.257); relaxed (0.579, -1.456, 0.257); force (-0.009, 0.000, -0.006); work (0.000)

Sum of the work: 0.423 eV. Energy above the relaxed shape: 0.520 eV

C/N=C(\Cc1ccc(Cl)cc1)C(N)=O

C1: at (-0.417, 2.524, -0.916); relaxed (-0.417, 2.524, -0.916); force (0.114, -0.215, 0.266); work (0.000)
N2: at (-1.051, 2.038, 0.294); relaxed (-1.051, 2.038, 0.294); force (1.956, -2.871, 2.758); work (0.000)
C3: at (-0.383, 1.128, 1.121); relaxed (-0.443, 1.210, 1.045); force (-4.161, 5.290, -4.491); work (0.512)
C4: at (0.933, 0.621, 0.857); relaxed (0.933, 0.621, 0.857); force (1.503, -1.018, 0.450); work (0.000)
C5: at (0.890, -0.562, -0.082); relaxed (0.890, -0.562, -0.082); force (0.050, -0.149, -0.130); work (0.000)
C6: at (0.331, -1.771, 0.338); relaxed (0.331, -1.771, 0.338); force (-0.007, -0.020, 0.014); work (0.000)
C7: at (0.265, -2.861, -0.521); relaxed (0.265, -2.861, -0.521); force (0.004, 0.043, 0.021); work (0.000)
C8: at (0.763, -2.739, -1.812); relaxed (0.763, -2.739, -1.812); force (0.025, 0.026, -0.050); work (0.000)
Cl9: at (0.686, -4.095, -2.887); relaxed (0.686, -4.095, -2.887); force (-0.001, 0.009, 0.007); work (0.000)
C10: at (1.327, -1.550, -2.252); relaxed (1.327, -1.550, -2.252); force (-0.024, -0.023, 0.041); work (0.000)
C11: at (1.383, -0.467, -1.381); relaxed (1.383, -0.467, -1.381); force (0.006, 0.001, 0.026); work (0.000)
C12: at (-1.206, 0.708, 2.259); relaxed (-1.206, 0.708, 2.259); force (0.219, -0.581, 0.689); work (0.000)
N13: at (-2.424, 1.256, 2.416); relaxed (-2.424, 1.256, 2.416); force (0.053, 0.124, -0.197); work (0.000)
O14: at (-0.724, -0.129, 3.004); relaxed (-0.724, -0.129, 3.004); force (-0.115, -0.442, 0.643); work (0.000)
H15: at (-0.861, 3.478, -1.186); relaxed (-0.861, 3.478, -1.186); force (-0.028, 0.000, 0.033); work (0.000)
H16: at (-0.608, 1.818, -1.725); relaxed (-0.608, 1.818, -1.725); force (0.010, -0.026, -0.030); work (0.000)
H17: at (0.663, 2.649, -0.823); relaxed (0.663, 2.649, -0.823); force (0.066, 0.005, -0.041); work (0.000)
H18: at (1.297, 0.303, 1.831); relaxed (1.297, 0.303, 1.831); force (0.412, -0.185, -0.014); work (0.000)
H19: at (1.610, 1.379, 0.463); relaxed (1.610, 1.379, 0.463); force (-0.163, 0.085, 0.012); work (0.000)
H20: at (-0.048, -1.855, 1.347); relaxed (-0.048, -1.855, 1.347); force (-0.003, -0.007, 0.000); work (0.000)
H21: at (-0.163, -3.797, -0.197); relaxed (-0.163, -3.797, -0.197); force (-0.008, -0.016, 0.012); work (0.000)
H22: at (1.716, -1.476, -3.257); relaxed (1.716, -1.476, -3.257); force (0.002, -0.002, -0.004); work (0.000)
H23: at (1.829, 0.459, -1.720); relaxed (1.829, 0.459, -1.720); force (0.002, 0.022, -0.005); work (0.000)
H24: at (-3.001, 0.951, 3.176); relaxed (-3.001, 0.951, 3.176); force (0.064, -0.036, -0.011); work (0.000)
H25: at (-2.748, 1.911, 1.727); relaxed (-2.748, 1.911, 1.727); force (0.023, -0.014, 0.002); work (0.000)

Sum of the work: 0.512 eV. Energy above the relaxed shape: 0.556 eV